Geometry of COCC1=CCC[C@@H]1CCl, C8H13ClO, calculated (isolated molecules, Å, at the energy minimum):

23
C8H13ClO
C -1.8273 -0.7469 -2.0821
O -0.5748 -1.3571 -1.8608
C 0.4589 -0.4035 -1.6669
C 0.3088 0.3316 -0.3750
C 0.2719 1.6532 -0.1946
C 0.0666 2.0259 1.2483
C 0.3191 0.6976 1.9844
C 0.1064 -0.4017 0.9307
C 0.9658 -1.6400 1.1043
Cl 2.7164 -1.2761 0.9802
H -2.5460 -1.5448 -2.2434
H -1.7976 -0.1034 -2.9669
H -2.1416 -0.1432 -1.2260
H 0.4889 0.3035 -2.5034
H 1.3861 -0.9773 -1.6695
H 0.3402 2.3802 -0.9930
H 0.7350 2.8193 1.5818
H -0.9545 2.3865 1.4015
H 1.3575 0.6643 2.3143
H -0.3172 0.5656 2.8578
H -0.9272 -0.7711 0.9652
H 0.8157 -2.0903 2.0817
H 0.7491 -2.3721 0.3316

Rotational constants (GHz): 1.368, 0.908, 0.661